Bonds broken and formed (calculated, gas phase, 298.15 K, bond dissociation enthalpies in kJ/mol, ±2 kJ/mol)

C=CCC1CN1[N+](=O)[O-] + [H][H] (hydrogen) → O=[NH+][O-] + C=CCC1CN1; broken N-N in C=CCC1CN1[N+](=O)[O-] 177.7, H-H in [H][H] (hydrogen) 435.4; formed N-H in O=[NH+][O-] 294.5, N-H in C=CCC1CN1 396.2; ΔH 613.1 - 690.7 = -77.6 kJ/mol